Calculated conformers (isolated molecules, atoms numbered as in the SMILES, hydrogens last, from a machine-learned potential, ±0.1 kcal/mol):

**Nc1ccc2cccc(C(=O)[C@@]34CCC[C@H]3c3ncncc34)c2c1**

conformer: shape | ΔE (kcal/mol)
1: H25-N1-C2-C3 161°; C8-C9-C10-O11 -151°; C9-C10-C12-C13 60° | 0.00
2: H25-N1-C2-C3 -163°; C8-C9-C10-O11 -154°; C9-C10-C12-C13 62° | 0.26
3: H25-N1-C2-C3 -30°; C8-C9-C10-O11 34°; C9-C10-C12-C13 43° | 1.70

**CC[C@@H](O)C[S@@](C)=O**

1: C1-C2-C3-O4 59°; C2-C3-O4-H15 178°; C2-C3-C5-S6 172°; C3-C5-S6-C7 -75°; hydrogen bond O4-H···O8 1.92 Å | 0.00
2: C1-C2-C3-O4 170°; C2-C3-O4-H15 179°; C2-C3-C5-S6 172°; C3-C5-S6-C7 -76°; hydrogen bond O4-H···O8 1.92 Å | 0.46
3: C1-C2-C3-O4 -62°; C2-C3-O4-H15 180°; C2-C3-C5-S6 170°; C3-C5-S6-C7 -76°; hydrogen bond O4-H···O8 1.92 Å | 0.65
4: C1-C2-C3-O4 176°; C2-C3-O4-H15 76°; C2-C3-C5-S6 -54°; C3-C5-S6-C7 -164°; hydrogen bond O4-H···O8 1.97 Å | 0.92
5: C1-C2-C3-O4 -61°; C2-C3-O4-H15 -168°; C2-C3-C5-S6 171°; C3-C5-S6-C7 -177° | 3.17

**CC[C@@H](O)C[S@](C)=O**

1: C1-C2-C3-O4 60°; C2-C3-O4-H15 172°; C2-C3-C5-S6 168°; C3-C5-S6-C7 164°; hydrogen bond O4-H···O8 1.93 Å | 0.00
2: C1-C2-C3-O4 171°; C2-C3-O4-H15 171°; C2-C3-C5-S6 169°; C3-C5-S6-C7 166°; hydrogen bond O4-H···O8 1.94 Å | 0.51
3: C1-C2-C3-O4 60°; C2-C3-O4-H15 -65°; C2-C3-C5-S6 153°; C3-C5-S6-C7 69° | 3.55
4: C1-C2-C3-O4 169°; C2-C3-O4-H15 69°; C2-C3-C5-S6 -66°; C3-C5-S6-C7 94°; hydrogen bond O4-H···O8 1.93 Å | 3.60
5: C1-C2-C3-O4 -63°; C2-C3-O4-H15 -62°; C2-C3-C5-S6 151°; C3-C5-S6-C7 67° | 4.02

**CC(=O)Oc1coc(Cl)n1**

1: C1-C2-O4-C5 -179°; C2-O4-C5-C6 -1° | 0.00
2: C1-C2-O4-C5 172°; C2-O4-C5-C6 107° | 2.26
3: C1-C2-O4-C5 -6°; C2-O4-C5-C6 122° | 5.38

**O=C(COC(=O)[C@@H]1CCC[C@@H]2CCN[C@@H]21)N[C@@H]1CCCCS1**

1: O1-C2-C3-O4 157°; C2-C3-O4-C5 122°; C3-O4-C5-O6 7°; O4-C5-C7-C8 -132°; O1-C2-N16-C17 -6°; hydrogen bond N16-H···N14 2.13 Å | 0.00
2: O1-C2-C3-O4 179°; C2-C3-O4-C5 128°; C3-O4-C5-O6 7°; O4-C5-C7-C8 -178°; O1-C2-N16-C17 -1° | 2.38
3: O1-C2-C3-O4 172°; C2-C3-O4-C5 -81°; C3-O4-C5-O6 0°; O4-C5-C7-C8 171°; O1-C2-N16-C17 -2° | 3.74
4: O1-C2-C3-O4 27°; C2-C3-O4-C5 67°; C3-O4-C5-O6 6°; O4-C5-C7-C8 -58°; O1-C2-N16-C17 4° | 3.93
5: O1-C2-C3-O4 178°; C2-C3-O4-C5 -86°; C3-O4-C5-O6 -3°; O4-C5-C7-C8 68°; O1-C2-N16-C17 -2° | 4.90

**O=C(COC(=O)[C@@H]1CCC[C@@H]2CCN[C@@H]21)N[C@H]1CCCCS1**

1: O1-C2-C3-O4 166°; C2-C3-O4-C5 95°; C3-O4-C5-O6 4°; O4-C5-C7-C8 -176°; O1-C2-N16-C17 -1°; hydrogen bond N16-H···N14 2.06 Å | 0.00
2: O1-C2-C3-O4 166°; C2-C3-O4-C5 98°; C3-O4-C5-O6 4°; O4-C5-C7-C8 -175°; O1-C2-N16-C17 -1°; hydrogen bond N16-H···N14 2.04 Å | 0.25
3: O1-C2-C3-O4 95°; C2-C3-O4-C5 80°; C3-O4-C5-O6 12°; O4-C5-C7-C8 -176°; O1-C2-N16-C17 -15°; C5 on C7 equatorial; C12 on C11 equatorial; N14 on C15 axial; N16 on C17 equatorial; hydrogen bond N16-H···O6 2.07 Å | 2.41
4: O1-C2-C3-O4 178°; C2-C3-O4-C5 82°; C3-O4-C5-O6 3°; O4-C5-C7-C8 161°; O1-C2-N16-C17 0°; hydrogen bond N16-H···N14 2.08 Å | 3.23
5: O1-C2-C3-O4 -117°; C2-C3-O4-C5 -90°; C3-O4-C5-O6 8°; O4-C5-C7-C8 -171°; O1-C2-N16-C17 -1°; hydrogen bond N16-H···O6 2.04 Å | 6.49